**Computed conformers (gas phase, atoms numbered as in the SMILES, hydrogens last, machine-learned potential, ±0.1 kcal/mol)**

NN[C@H]1C[C@H](Sc2nnon2)[C@@H]2c3cn[nH]c3[C@@H](N)[C@H]21

| conformer | shape | energy above the lowest (kcal/mol) |
| --- | --- | --- |
| 1 | H21-N1-N2-C3 -158°; N1-N2-C3-C4 70°; C4-C5-S6-C7 172°; C5-S6-C7-N8 -24°; C17-C18-N19-H32 46°; hydrogen bond N2-H···N19 2.27 Å | 0.00 |
| 2 | H21-N1-N2-C3 77°; N1-N2-C3-C4 158°; C4-C5-S6-C7 65°; C5-S6-C7-N8 15°; C17-C18-N19-H32 -57°; hydrogen bond N1-H···N19 2.12 Å | 1.19 |
| 3 | H21-N1-N2-C3 -77°; N1-N2-C3-C4 162°; C4-C5-S6-C7 171°; C5-S6-C7-N8 -24°; C17-C18-N19-H32 51° | 1.45 |
| 4 | H21-N1-N2-C3 31°; N1-N2-C3-C4 75°; C4-C5-S6-C7 62°; C5-S6-C7-N8 21°; C17-C18-N19-H32 45°; hydrogen bond N2-H···N19 2.27 Å | 1.49 |
| 5 | H21-N1-N2-C3 -89°; N1-N2-C3-C4 75°; C4-C5-S6-C7 166°; C5-S6-C7-N8 175°; C17-C18-N19-H32 61° | 2.11 |

NN[C@H]1C[C@H](Sc2nnon2)[C@@H]2c3cn[nH]c3[C@@H](N)[C@@H]21

| conformer | shape | energy above the lowest (kcal/mol) |
| --- | --- | --- |
| 1 | H21-N1-N2-C3 -88°; N1-N2-C3-C4 75°; C4-C5-S6-C7 174°; C5-S6-C7-N8 -179°; C17-C18-N19-H32 -72° | 0.00 |
| 2 | H21-N1-N2-C3 29°; N1-N2-C3-C4 75°; C4-C5-S6-C7 174°; C5-S6-C7-N8 -11°; C17-C18-N19-H32 -72° | 1.04 |
| 3 | H21-N1-N2-C3 157°; N1-N2-C3-C4 176°; C4-C5-S6-C7 173°; C5-S6-C7-N8 -14°; C17-C18-N19-H32 180° | 2.24 |
| 4 | H21-N1-N2-C3 -82°; N1-N2-C3-C4 -178°; C4-C5-S6-C7 164°; C5-S6-C7-N8 171°; C17-C18-N19-H32 171° | 2.33 |
| 5 | H21-N1-N2-C3 -30°; N1-N2-C3-C4 173°; C4-C5-S6-C7 -63°; C5-S6-C7-N8 24°; C17-C18-N19-H32 174° | 2.63 |

BCC=C

| conformer | shape | energy above the lowest (kcal/mol) |
| --- | --- | --- |
| 1 | H5-B1-C2-C3 -79°; B1-C2-C3-C4 -69° | 0.00 |
| 2 | H5-B1-C2-C3 -161°; B1-C2-C3-C4 127° | 1.60 |
| 3 | H5-B1-C2-C3 -86°; B1-C2-C3-C4 -180° | 6.60 |

11
BCC=C conformer 1, 0.00 kcal/mol
B 0.2855 0.4446 -1.1600
C 0.5278 -0.9374 -0.4607
C -0.5372 -0.4249 0.4613
C -0.3324 0.6031 1.3042
H -0.6472 0.6006 -1.8820
H 1.0345 1.3424 -0.9438
H 1.4907 -1.0556 0.0236
H 0.2152 -1.8362 -0.9778
H -1.5491 -0.7707 0.2971
H -1.1482 1.0407 1.8608
H 0.6605 0.9934 1.4774

11
BCC=C conformer 2, 1.60 kcal/mol
B -0.3987 1.3240 -1.1956
C -0.4629 -0.0946 -0.5624
C 0.6308 -0.4594 0.3885
C 0.4355 -0.9137 1.6256
H -1.3732 1.8080 -1.6793
H 0.6381 1.9065 -1.2718
H -0.3728 -0.7124 -1.4772
H -1.4454 -0.3404 -0.1569
H 1.6456 -0.3107 0.0355
H -0.5625 -1.0687 2.0146
H 1.2655 -1.1386 2.2789

11
BCC=C conformer 3, 6.60 kcal/mol
B 0.8987 0.1701 -1.6087
C 0.6348 0.4787 -0.1001
C -0.5708 -0.3592 0.3064
C -1.1002 -0.3556 1.5292
H 1.5760 -0.7575 -1.9267
H 0.3570 0.8007 -2.4626
H 0.4036 1.5290 0.0799
H 1.4772 0.2030 0.5355
H -1.0311 -1.0000 -0.4400
H -1.9567 -0.9686 1.7684
H -0.6886 0.2593 2.3187

c1cc2c(c3c1CCCC3)CCN2

| conformer | shape | energy above the lowest (kcal/mol) |
| --- | --- | --- |
| 1 | differs in other angles | 0.00 |
| 2 | differs in other angles | 1.97 |
| 3 | differs in other angles | 2.66 |
| 4 | differs in other angles | 4.70 |